Calculated effects of one substituent (gas phase, 298.15 K, ±0.02 eV):

Bond dissociation enthalpy:

| substituent | molecule | product | bond dissociation enthalpy (eV) |
| --- | --- | --- | --- |
| nitrooxy | O=[N+]([O-])Oc1cccc(CS)c1 | O=[N+]([O-])Oc1cccc([CH]S)c1 + [H] | 3.637 |
| H | SCc1ccccc1 | S[CH]c1ccccc1 + [H] | 3.642 |
| isopropyl | CC(C)c1cccc(CS)c1 | CC(C)c1cccc([CH]S)c1 + [H] | 3.642 |
| nitroamino | O=[N+]([O-])Nc1cccc(CS)c1 | O=[N+]([O-])Nc1cccc([CH]S)c1 + [H] | 3.644 |
| 4-cyanophenyl | N#Cc1ccc(-c2cccc(CS)c2)cc1 | N#Cc1ccc(-c2cccc([CH]S)c2)cc1 + [H] | 3.646 |
| sulfooxy | O=S(=O)(O)Oc1cccc(CS)c1 | O=S(=O)(O)Oc1cccc([CH]S)c1 + [H] | 3.657 |
| azido | [N-]=[N+]=Nc1cccc(CS)c1 | [N-]=[N+]=Nc1cccc([CH]S)c1 + [H] | 3.663 |
| cyanomethyl | N#CCc1cccc(CS)c1 | N#CCc1cccc([CH]S)c1 + [H] | 3.666 |
| dimethoxyphosphoryloxy | COP(=O)(OC)Oc1cccc(CS)c1 | COP(=O)(OC)Oc1cccc([CH]S)c1 + [H] | 3.671 |
| methylthio | CSc1cccc(CS)c1 | CSc1cccc([CH]S)c1 + [H] | 3.687 |

| substituent | molecule | product | bond dissociation enthalpy (eV) |
| --- | --- | --- | --- |
| tert-butyl | CC(C)(C)c1cccnc1Cl | CC(C)(C)c1[c]ccnc1Cl + [H] | 4.777 |
| dimethylamino | CN(C)c1cccnc1Cl | CN(C)c1[c]ccnc1Cl + [H] | 4.853 |
| vinyl | C=Cc1cccnc1Cl | C=Cc1[c]ccnc1Cl + [H] | 4.859 |
| aminomethyl | NCc1cccnc1Cl | NCc1[c]ccnc1Cl + [H] | 4.869 |
| methyl | Cc1cccnc1Cl | Cc1[c]ccnc1Cl + [H] | 4.873 |
| methoxy | COc1cccnc1Cl | COc1[c]ccnc1Cl + [H] | 4.877 |
| 2-oxopropyl | CC(=O)Cc1cccnc1Cl | CC(=O)Cc1[c]ccnc1Cl + [H] | 4.878 |
| H | Clc1ccccn1 | Clc1c[c]ccn1 + [H] | 4.880 |
| phenyl | Clc1ncccc1-c1ccccc1 | Clc1ncc[c]c1-c1ccccc1 + [H] | 4.891 |
| 4-cyanophenyl | N#Cc1ccc(-c2cccnc2Cl)cc1 | N#Cc1ccc(-c2[c]ccnc2Cl)cc1 + [H] | 4.894 |
| 4-nitrophenyl | O=[N+]([O-])c1ccc(-c2cccnc2Cl)cc1 | O=[N+]([O-])c1ccc(-c2[c]ccnc2Cl)cc1 + [H] | 4.896 |
| mercapto | Sc1cccnc1Cl | Sc1[c]ccnc1Cl + [H] | 4.900 |
| amino | Nc1cccnc1Cl | Nc1[c]ccnc1Cl + [H] | 4.901 |
| methylthio | CSc1cccnc1Cl | CSc1[c]ccnc1Cl + [H] | 4.903 |
| carboxy | O=C(O)c1cccnc1Cl | O=C(O)c1[c]ccnc1Cl + [H] | 4.914 |
| hydroxy | Oc1cccnc1Cl | Oc1[c]ccnc1Cl + [H] | 4.975 |
| carbamoyl | NC(=O)c1cccnc1Cl | NC(=O)c1[c]ccnc1Cl + [H] | 4.985 |

Proton affinity:

| substituent | molecule | product | proton affinity (eV) |
| --- | --- | --- | --- |
| cyano | N#CN1CCN(C#N)CC1 | N#CN1CC[NH+](C#N)CC1 | 7.873 |
| nitro | N#CN1CCN([N+](=O)[O-])CC1 | N#C[NH+]1CCN([N+](=O)[O-])CC1 | 7.915 |
| formyl | N#CN1CCN(C=O)CC1 | N#C[NH+]1CCN(C=O)CC1 | 8.076 |
| trifluoromethyl | N#CN1CCN(C(F)(F)F)CC1 | N#C[NH+]1CCN(C(F)(F)F)CC1 | 8.078 |
| fluoro | N#CN1CCN(F)CC1 | N#C[NH+]1CCN(F)CC1 | 8.108 |
| carboxy | N#CN1CCN(C(=O)O)CC1 | N#C[NH+]1CCN(C(=O)O)CC1 | 8.175 |
| bromo | N#CN1CCN(Br)CC1 | N#C[NH+]1CCN(Br)CC1 | 8.176 |
| chloro | N#CN1CCN(Cl)CC1 | N#C[NH+]1CCN(Cl)CC1 | 8.191 |
| acetyl | CC(=O)N1CCN(C#N)CC1 | CC(=O)N1CC[NH+](C#N)CC1 | 8.194 |
| ethynyl | C#CN1CCN(C#N)CC1 | C#CN1CC[NH+](C#N)CC1 | 8.216 |
| mercapto | N#CN1CCN(S)CC1 | N#C[NH+]1CCN(S)CC1 | 8.255 |
| methoxycarbonyl | COC(=O)N1CCN(C#N)CC1 | COC(=O)N1CC[NH+](C#N)CC1 | 8.268 |
| vinyl | C=CN1CCN(C#N)CC1 | C=CN1CC[NH+](C#N)CC1 | 8.318 |
| methylthio | CSN1CCN(C#N)CC1 | CSN1CC[NH+](C#N)CC1 | 8.345 |
| hydroxy | N#CN1CCN(O)CC1 | N#C[NH+]1CCN(O)CC1 | 8.359 |
| acetoxy | CC(=O)ON1CCN(C#N)CC1 | CC(=O)ON1CC[NH+](C#N)CC1 | 8.364 |
| phenyl | N#CN1CCN(c2ccccc2)CC1 | N#C[NH+]1CCN(c2ccccc2)CC1 | 8.411 |
| methyl | CN1CCN(C#N)CC1 | CN1CC[NH+](C#N)CC1 | 8.424 |
| H | N#CN1CCNCC1 | N#C[NH+]1CCNCC1 | 8.425 |
| dimethylamino | CN(C)N1CCN(C#N)CC1 | CN(C)N1CC[NH+](C#N)CC1 | 8.453 |
| amino | N#CN1CCN(N)CC1 | N#C[NH+]1CCN(N)CC1 | 8.459 |
| cyclopropyl | N#CN1CCN(C2CC2)CC1 | N#C[NH+]1CCN(C2CC2)CC1 | 8.465 |
| ethyl | CCN1CCN(C#N)CC1 | CCN1CC[NH+](C#N)CC1 | 8.467 |
| hydroxymethyl | N#CN1CCN(CO)CC1 | N#C[NH+]1CCN(CO)CC1 | 8.477 |
| benzyl | N#CN1CCN(Cc2ccccc2)CC1 | N#C[NH+]1CCN(Cc2ccccc2)CC1 | 8.503 |
| isopropyl | CC(C)N1CCN(C#N)CC1 | CC(C)N1CC[NH+](C#N)CC1 | 8.519 |
| carbamoyl | N#CN1CCN(C(N)=O)CC1 | N#C[NH+]1CCN(C(N)=O)CC1 | 8.552 |
| tert-butyl | CC(C)(C)N1CCN(C#N)CC1 | CC(C)(C)N1CC[NH+](C#N)CC1 | 8.556 |